## Bond lengths and angles (computed, gas phase, atoms numbered as in the SMILES, hydrogens last)

### Cc1nnc(C(F)(F)F)cc1C#C[C@@H](C)C(=O)c1ccccc1

bond,length (Å)
C1-C2,1.494
C2:N3,1.334
N3:N4,1.329
N4:C5,1.326
C5-C6,1.510
C6-F7,1.330
C6-F8,1.331
C6-F9,1.340
C5:C10,1.388
C10:C11,1.383
C11-C12,1.424
C12#C13,1.209
C13-C14,1.462
C14-C15,1.524
C14-C16,1.539
C16=O17,1.210
C16-C18,1.492
C18:C19,1.396
C19:C20,1.390
C20:C21,1.391
C21:C22,1.393
C22:C23,1.387
C11:C2,1.412
C23:C18,1.396

angle,value (degrees)
C1-C2-N3,116.5
C1-C2-C11,121.4
N3-C2-C11,122.1
C2-N3-N4,120.4
N3-N4-C5,119.3
N4-C5-C6,114.1
N4-C5-C10,124.3
C6-C5-C10,121.6
C5-C6-F7,111.6
C5-C6-F8,111.5
C5-C6-F9,110.7
F7-C6-F8,107.8
F7-C6-F9,107.6
F8-C6-F9,107.5

### CN(C)[C@@H]1O[C@@H]2CCCC[C@@H]2[C@H]1CCCCl

bond,length (Å)
C1-N2,1.456
N2-C3,1.457
N2-C4,1.431
C4-O5,1.436
O5-C6,1.423
C6-C7,1.514
C7-C8,1.523
C8-C9,1.524
C9-C10,1.523
C10-C11,1.529
C11-C12,1.538
C12-C13,1.525
C13-C14,1.526
C14-C15,1.515
C15-Cl16,1.794
C12-C4,1.547
C11-C6,1.532

angle,value (degrees)
C1-N2-C3,110.1
C1-N2-C4,114.4
C3-N2-C4,111.5
N2-C4-O5,112.3
N2-C4-C12,115.9
O5-C4-C12,106.1
C4-O5-C6,104.5
O5-C6-C7,110.8
O5-C6-C11,103.2
C7-C6-C11,116.2
C6-C7-C8,113.0
C7-C8-C9,110.2
C8-C9-C10,109.6
C9-C10-C11,112.5

### CN(C)[C@@H]1O[C@H]2CCCC[C@@H]2[C@@H]1CCCCl

bond,length (Å)
C1-N2,1.458
N2-C3,1.457
N2-C4,1.440
C4-O5,1.445
O5-C6,1.417
C6-C7,1.508
C7-C8,1.531
C8-C9,1.530
C9-C10,1.532
C10-C11,1.519
C11-C12,1.535
C12-C13,1.527
C13-C14,1.526
C14-C15,1.512
C15-Cl16,1.789
C12-C4,1.560
C11-C6,1.516

angle,value (degrees)
C1-N2-C3,109.1
C1-N2-C4,113.8
C3-N2-C4,111.9
N2-C4-O5,112.7
N2-C4-C12,116.3
O5-C4-C12,107.0
C4-O5-C6,108.1
O5-C6-C7,113.5
O5-C6-C11,104.2
C7-C6-C11,112.0
C6-C7-C8,107.9
C7-C8-C9,112.2
C8-C9-C10,112.6
C9-C10-C11,108.6

### C[C@@H](c1cnsc1)[C@@H]1C[C@@H](Cc2ccsn2)[C@H]2CSCC[C@H]2C1

bond,length (Å)
C1-C2,1.528
C2-C3,1.506
C3:C4,1.421
C4:N5,1.320
N5:S6,1.643
S6:C7,1.698
C2-C8,1.546
C8-C9,1.531
C9-C10,1.529
C10-C11,1.534
C11-C12,1.500
C12:C13,1.421
C13:C14,1.369
C14:S15,1.694
S15:N16,1.644
C10-C17,1.537
C17-C18,1.528
C18-S19,1.807
S19-C20,1.806
C20-C21,1.521
C21-C22,1.530
C22-C23,1.531
C7:C3,1.373
C23-C8,1.533
N16:C12,1.324
C22-C17,1.539

angle,value (degrees)
C1-C2-C3,110.7
C1-C2-C8,112.2
C3-C2-C8,110.0
C2-C3-C4,125.0
C2-C3-C7,126.1
C4-C3-C7,108.9
C3-C4-N5,117.3
C4-N5-S6,108.7
N5-S6-C7,95.6
S6-C7-C3,109.5
C2-C8-C9,112.0
C2-C8-C23,113.9
C9-C8-C23,108.7
C8-C9-C10,112.3

### N#C[C@@H]1C[C@@H](CN)CN[C@@H]1C(=O)N[C@@H]1CCCc2nncnc2S1

bond,length (Å)
N1#C2,1.157
C2-C3,1.467
C3-C4,1.534
C4-C5,1.527
C5-C6,1.521
C6-N7,1.460
C5-C8,1.528
C8-N9,1.465
N9-C10,1.454
C10-C11,1.524
C11=O12,1.220
C11-N13,1.350
N13-C14,1.446
C14-C15,1.524
C15-C16,1.520
C16-C17,1.532
C17-C18,1.495
C18:N19,1.331
N19:N20,1.333
N20:C21,1.325
C21:N22,1.338
N22:C23,1.323
C23-S24,1.765
C10-C3,1.538
S24-C14,1.819
C23:C18,1.412

angle,value (degrees)
N1-C2-C3,175.7
C2-C3-C4,110.5
C2-C3-C10,109.0
C4-C3-C10,108.7
C3-C4-C5,111.5
C4-C5-C6,111.7
C4-C5-C8,110.4
C6-C5-C8,110.7
C5-C6-N7,110.7
C5-C8-N9,113.6
C8-N9-C10,110.9
N9-C10-C11,112.2
N9-C10-C3,113.3
C11-C10-C3,111.2

### N#C[C@@H]1C[C@@H](CN)CN[C@H]1C(=O)N[C@H]1CCCc2nncnc2S1

bond,length (Å)
N1#C2,1.157
C2-C3,1.466
C3-C4,1.534
C4-C5,1.524
C5-C6,1.529
C6-N7,1.455
C5-C8,1.526
C8-N9,1.468
N9-C10,1.457
C10-C11,1.532
C11=O12,1.217
C11-N13,1.356
N13-C14,1.433
C14-C15,1.523
C15-C16,1.528
C16-C17,1.530
C17-C18,1.492
C18:N19,1.327
N19:N20,1.335
N20:C21,1.325
C21:N22,1.338
N22:C23,1.323
C23-S24,1.759
C10-C3,1.540
S24-C14,1.860
C23:C18,1.413

angle,value (degrees)
N1-C2-C3,176.9
C2-C3-C4,110.4
C2-C3-C10,108.3
C4-C3-C10,110.7
C3-C4-C5,111.3
C4-C5-C6,112.0
C4-C5-C8,109.2
C6-C5-C8,109.8
C5-C6-N7,116.8
C5-C8-N9,114.9
C8-N9-C10,112.7
N9-C10-C11,109.9
N9-C10-C3,114.3
C11-C10-C3,109.4